Vibrations (calculated, isolated molecules, harmonic)

**CN(/C=C/CC(=O)O)CC1CCC1, C10H17NO2**

Harmonic vibrations (cm^-1): 15, 28, 42, 72, 91, 116, 162, 191, 211, 245, 296, 302, 328, 391, 418, 466, 493, 520, 609, 637, 652, 657, 768, 792, 801, 862, 893, 900, 917, 938, 952, 967, 972, 987, 1071, 1094, 1118, 1129, 1145, 1152, 1155, 1203, 1210, 1225, 1258, 1262, 1266, 1273, 1279, 1294, 1300, 1331, 1358, 1375, 1399, 1413, 1422, 1458, 1461, 1482, 1487, 1492, 1493, 1518, 1526, 1718, 1820, 2985, 3022, 3028, 3045, 3047, 3054, 3068, 3074, 3078, 3087, 3112, 3119, 3125, 3132, 3148, 3201, 3777
Zero-point energy: 164.4 kcal/mol
Entropy at 298.15 K (vibrations below 60 cm^-1 counted as 60): 497.0 J/(mol K)
Rotational constants (GHz): 1.160, 0.386, 0.321

**CN(/C=C\CC(=O)O)CC1CCC1, C10H17NO2**

Harmonic vibrations (cm^-1): 32, 68, 77, 94, 122, 135, 156, 176, 224, 248, 285, 354, 364, 388, 435, 459, 534, 598, 623, 646, 750, 773, 784, 798, 880, 897, 907, 921, 942, 966, 969, 977, 979, 990, 1012, 1060, 1079, 1108, 1132, 1164, 1195, 1202, 1208, 1234, 1248, 1260, 1267, 1274, 1284, 1297, 1305, 1328, 1338, 1356, 1409, 1423, 1462, 1482, 1484, 1490, 1494, 1496, 1508, 1513, 1519, 1711, 1830, 2960, 2990, 3050, 3052, 3056, 3063, 3069, 3071, 3092, 3098, 3116, 3118, 3135, 3142, 3147, 3186, 3202
Zero-point energy: 164.8 kcal/mol
Entropy at 298.15 K (vibrations below 60 cm^-1 counted as 60): 481.7 J/(mol K)
Rotational constants (GHz): 1.085, 0.524, 0.437